# Computed bonds broken and formed (gas phase, 298.15 K, bond dissociation enthalpies in kJ/mol, ±1.8 kJ/mol)

FCCC(Cl)Cl + hydrogen ([H][H]) → hydrogen fluoride (F) + CCC(Cl)Cl
Broken: F-C in FCCC(Cl)Cl 472.1, H-H in hydrogen ([H][H]) 435.4
Formed: F-H in hydrogen fluoride (F) 570.3, C-H in CCC(Cl)Cl 426.6
ΔH = 907.5 - 996.9 = -89.4 kJ/mol